Calculated conformers (isolated molecules, atoms numbered as in the SMILES, hydrogens last, ±0.1 kcal/mol)

CC(=O)Nc1cnnnc1/N=C\[C@@]12CCNCS[C@@H]1CCSC2

conformer: shape | energy above the lowest (kcal/mol)
1: C1-C2-N4-C5 178°; C2-N4-C5-C6 3°; N9-C10-N11-C12 -77°; N11-C12-C13-C14 -161° | 0.00
2: C1-C2-N4-C5 -174°; C2-N4-C5-C6 0°; N9-C10-N11-C12 -57°; N11-C12-C13-C14 90° | 2.00
3: C1-C2-N4-C5 177°; C2-N4-C5-C6 -4°; N9-C10-N11-C12 78°; N11-C12-C13-C14 180° | 2.14
4: C1-C2-N4-C5 173°; C2-N4-C5-C6 7°; N9-C10-N11-C12 -67°; N11-C12-C13-C14 -159° | 2.17
5: C1-C2-N4-C5 174°; C2-N4-C5-C6 -7°; N9-C10-N11-C12 82°; N11-C12-C13-C14 71° | 3.53

CC(=O)Nc1cnnnc1/N=C\[C@@]12CCNCS[C@H]1CCSC2

1: C1-C2-N4-C5 176°; C2-N4-C5-C6 7°; N9-C10-N11-C12 -59°; N11-C12-C13-C14 91°; C12 on C13 axial; C14 on C13 equatorial; S18 on C19 equatorial | 0.00
2: C1-C2-N4-C5 176°; C2-N4-C5-C6 -4°; N9-C10-N11-C12 63°; N11-C12-C13-C14 36°; C12 on C13 axial; C14 on C13 equatorial; S18 on C19 equatorial | 2.03
3: C1-C2-N4-C5 -179°; C2-N4-C5-C6 -4°; N9-C10-N11-C12 62°; N11-C12-C13-C14 36°; C12 on C13 axial; C14 on C13 equatorial; S18 on C19 equatorial | 2.11
4: C1-C2-N4-C5 178°; C2-N4-C5-C6 -4°; N9-C10-N11-C12 64°; N11-C12-C13-C14 37°; C12 on C13 axial; C14 on C13 equatorial; S18 on C19 equatorial | 4.34
5: C1-C2-N4-C5 -179°; C2-N4-C5-C6 -7°; N9-C10-N11-C12 67°; N11-C12-C13-C14 29° | 7.42

C(=C/[C@@H]1CO1)/C=N/[C@@H]1CO1

1: C1-C2-C3-C4 -150°; C2-C1-C6-N7 178°; C6-N7-C8-C9 78° | 0.00
2: C1-C2-C3-C4 82°; C2-C1-C6-N7 179°; C6-N7-C8-C9 75° | 1.42
3: C1-C2-C3-C4 -141°; C2-C1-C6-N7 19°; C6-N7-C8-C9 78° | 1.45
4: C1-C2-C3-C4 80°; C2-C1-C6-N7 -178°; C6-N7-C8-C9 -149° | 2.15
5: C1-C2-C3-C4 84°; C2-C1-C6-N7 -179°; C6-N7-C8-C9 -148° | 2.15